Electron affinities of radicals, calculated (gas phase, 298.15 K, from a machine-learned potential, ±2 kJ/mol)

radical	anion	electron affinity (kJ/mol)
N#CSc1cccc([O])c1	N#CSc1cccc([O-])c1	285.2